Isomers of C4H7ClN2O2, calculated (isolated molecules, 298.15 K, ±1.7 kJ/mol):

isomer: ΔH relative to the lowest isomer listed (kJ/mol)
O=C(NCCl)N[C@@H]1CO1: 0.0
O=[N+]([O-])[C@@H]1NCC[C@H]1Cl: 202.1